Calculated positions (Å), relaxed molecules. Atoms in the order of the SMILES, hydrogens last

25
C9H14S2
C -1.559 -2.222 -0.078
C -0.346 -1.719 -0.304
C 0.030 -0.300 -0.039
S 0.428 0.570 -1.598
C -1.120 0.494 -2.405
C -1.570 1.507 -3.152
S -2.967 1.304 -4.199
C 1.254 -0.191 0.848
C 1.660 1.198 1.389
C 2.015 0.517 2.730
C 1.123 -0.673 2.311
H -2.354 -1.604 0.321
H -1.787 -3.258 -0.280
H 0.438 -2.347 -0.715
H -0.804 0.228 0.430
H -1.665 -0.441 -2.336
H -1.034 2.444 -3.209
H -3.452 2.541 -4.053
H 2.106 -0.676 0.364
H 0.781 1.837 1.488
H 2.438 1.745 0.863
H 1.762 1.041 3.648
H 3.065 0.231 2.761
H 0.100 -0.546 2.664
H 1.458 -1.680 2.547

Bonds of each atom but hydrogen, with their lengths:
C1: C2 1.332, H12 1.083, H13 1.080
C2: C1 1.332, C3 1.492, H14 1.085
C3: C2 1.492, S4 1.829, C8 1.516, H15 1.093
S4: C3 1.829, C5 1.747
C5: S4 1.747, C6 1.337, H16 1.084
C6: C5 1.337, S7 1.758, H17 1.081
S7: C6 1.758, H18 1.337
C8: C3 1.516, C9 1.545, C11 1.546, H19 1.093
C9: C8 1.545, C10 1.545, H20 1.091, H21 1.087
C10: C9 1.545, C11 1.545, H22 1.087, H23 1.089
C11: C8 1.546, C10 1.545, H24 1.090, H25 1.087

Double bonds: C1=C2, C5=C6

SMILES: C=C[C@H](S/C=C/S)C1CCC1

17
C6H7NO3
N -1.414 3.594 2.123
C -1.678 2.489 1.916
C -2.015 1.079 1.684
O -0.847 0.307 1.423
C -0.376 0.419 0.155
O -0.911 1.086 -0.685
C 0.894 -0.367 -0.017
C 1.100 -0.762 -1.448
C 1.822 -1.985 -1.783
O 0.394 -1.932 -1.861
H -2.454 0.661 2.584
H -2.713 1.010 0.854
H 0.871 -1.247 0.624
H 1.712 0.272 0.322
H 1.076 0.045 -2.170
H 2.212 -2.605 -0.985
H 2.327 -2.062 -2.737

Bonds of each atom but hydrogen, with their lengths:
N1: C2 1.155
C2: N1 1.155, C3 1.468
C3: C2 1.468, O4 1.424, H11 1.085, H12 1.087
O4: C3 1.424, C5 1.357
C5: O4 1.357, O6 1.199, C7 1.503
O6: C5 1.199
C7: C5 1.503, C8 1.499, H13 1.089, H14 1.092
C8: C7 1.499, C9 1.459, O10 1.428, H15 1.083
C9: C8 1.459, O10 1.431, H16 1.083, H17 1.082
O10: C8 1.428, C9 1.431

Double bond: C5=O6
Triple bond: N1#C2

SMILES: N#CCOC(=O)C[C@H]1CO1

24
C9H10O4S
C -0.289 -1.683 3.400
C 0.123 -2.252 2.080
O 1.192 -2.738 1.819
O -0.876 -2.139 1.173
C -0.551 -2.602 -0.131
S 0.518 -1.464 -1.022
C -0.744 -0.472 -1.801
O -1.924 -0.689 -1.710
C -0.175 0.706 -2.576
C 0.279 1.778 -1.651
C -0.378 2.750 -0.968
C 0.611 3.422 -0.180
C 1.787 2.804 -0.446
O 1.605 1.797 -1.342
H -0.356 -0.600 3.310
H 0.449 -1.942 4.151
H -1.272 -2.055 3.682
H -1.491 -2.670 -0.667
H -0.033 -3.555 -0.077
H -0.970 1.071 -3.223
H 0.666 0.377 -3.187
H -1.432 2.953 -1.017
H 0.465 4.252 0.488
H 2.794 2.952 -0.105

Bonds of each atom but hydrogen, with their lengths:
C1: C2 1.495, H15 1.089, H16 1.084, H17 1.088
C2: C1 1.495, O3 1.203, O4 1.354
O3: C2 1.203
O4: C2 1.354, C5 1.421
C5: O4 1.421, S6 1.798, H18 1.084, H19 1.086
S6: C5 1.798, C7 1.784
C7: S6 1.784, O8 1.203, C9 1.521
O8: C7 1.203
C9: C7 1.521, C10 1.487, H20 1.088, H21 1.090
C10: C9 1.487, C11 1.358, O14 1.362
C11: C10 1.358, C12 1.432, H22 1.074
C12: C11 1.432, C13 1.355, H23 1.075
C13: C12 1.355, O14 1.360, H24 1.073
O14: C10 1.362, C13 1.360

Double bonds: C2=O3, C7=O8
Aromatic bonds: C10:C11, C10:O14, C11:C12, C12:C13, C13:O14

SMILES: CC(=O)OCSC(=O)Cc1ccco1